Isomers of C9H9N5O4, calculated (gas phase, 298.15 K, ±0.8 kcal/mol):

| isomer | ΔH relative to the lowest isomer listed (kcal/mol) |
| --- | --- |
| CO[C@@H]1Nc2cc(C(=O)Nc3cnon3)[nH]c2O1 | 72.9 |
| C[C@@H](Oc1nnco1)[C@H](C=O)C(=O)c1c[nH]nn1 | 54.2 |
| Cc1c(Cn2nnc(C(=O)O)n2)c[nH]c1C(=O)O | 0.0 |